Electron affinities of radicals, calculated (isolated molecules, 298.15 K, from a machine-learned potential, ±3 kJ/mol)

radical: anion, electron affinity (kJ/mol)
- N#Cc1c(F)cc(S(=O)(=O)[C]2CCCC2)cc1CO: N#Cc1c(F)cc(S(=O)(=O)[C-]2CCCC2)cc1CO, 245.5
- O=C([N]c1nnc(OCNO)[nH]1)NC1CCC2CCCC2C1: O=C([N-]c1nnc(OCNO)[nH]1)NC1CCC2CCCC2C1, 274.0
- N#Cc1c(F)cc(S(=O)(=O)C2CCCC2)cc1C[O]: N#Cc1c(F)cc(S(=O)(=O)C2CCCC2)cc1C[O-], 287.8
- O=C(NC1=NN=C(OCNO)[N]1)NC1CCC2CCCC2C1: O=C(Nc1nnc(OCNO)[n-]1)NC1CCC2CCCC2C1, 325.3
- O=C([N]C1CCC2CCCC2C1)Nc1nnc(OCNO)[nH]1: O=C([N-]C1CCC2CCCC2C1)Nc1nnc(OCNO)[nH]1, 338.1